Electron affinities of radicals (computed, isolated molecules, 298.15 K, ±0.5 kcal/mol)

radical	anion	electron affinity (kcal/mol)
C=Cc1ncc(C([O])=O)cn1	C=Cc1ncc(C(=O)[O-])cn1	93.9
[NH]CCOC(=O)c1cccc(C(F)(F)F)c1	[NH-]CCOC(=O)c1cccc(C(F)(F)F)c1	28.8
[NH]C(=O)C1C2CCCC21	[NH-]C(=O)C1C2CCCC21	64.7
NC(=O)[C]1C2CCCC12	NC(=O)[C-]1C2CCCC12	37.4
CC[CH]C(=O)c1cccc(Cl)c1	CC[CH-]C(=O)c1cccc(Cl)c1	50.1
FC1=CC(Cc2ccccc2)=N[N]1	Fc1cc(Cc2ccccc2)n[n-]1	72.6
[NH]C(=O)COC(=O)c1cccc(O)c1	[NH-]C(=O)COC(=O)c1cccc(O)c1	77.1
NC(=O)[CH]OC(=O)c1cccc(O)c1	NC(=O)[CH-]OC(=O)c1cccc(O)c1	42.4
NC(=O)COC(=O)c1cccc([O])c1	NC(=O)COC(=O)c1cccc([O-])c1	66.4
[CH2]C(=O)c1ccc([N+](=O)[O-])nn1	[CH2-]C(=O)c1ccc([N+](=O)[O-])nn1	63.8
FCNC1CCC(C(F)(F)F)[N]1	FCNC1CCC(C(F)(F)F)[N-]1	41.2
Cc1ccc(C=CC([O])C2CCC2)cc1	Cc1ccc(C=CC([O-])C2CCC2)cc1	54.0
CC[N]C(=O)c1cccc(C)c1	CC[N-]C(=O)c1cccc(C)c1	65.8